Electron affinities of radicals (calculated, gas phase, 298.15 K, ±2 kJ/mol):

radical	anion	electron affinity (kJ/mol)
[CH2]C(=O)Nc1cocn1	[CH2-]C(=O)Nc1cocn1	183
CC(=O)[N]c1cocn1	CC(=O)[N-]c1cocn1	267
[CH2]C(=O)Nc1ncco1	[CH2-]C(=O)Nc1ncco1	198
CC(=O)[N]c1ncco1	CC(=O)[N-]c1ncco1	267
[CH2]C(=O)Oc1ncco1	[CH2-]C(=O)Oc1ncco1	236
[CH2]C(=O)c1coc(N)n1	[CH2-]C(=O)c1coc(N)n1	188
CC(=O)c1coc([NH])n1	CC(=O)c1coc([NH-])n1	233
[CH2]C(=O)c1coc(S)n1	[CH2-]C(=O)c1coc(S)n1	208
CC(=O)c1coc([S])n1	CC(=O)c1coc([S-])n1	299